Proton affinities, calculated (isolated molecules, 298.15 K, ±2 kJ/mol):

**C=COC(=O)CC=O**

{"ion_formed": "C=COC(=[OH+])CC=O", "atom": "O", "proton_affinity_kj_per_mol": 840}

**C=CSC(C=C)c1ccco1**

{"ion_formed": "C=C[SH+]C(C=C)c1ccco1", "atom": "S", "proton_affinity_kj_per_mol": 854}

**CS(=O)(=O)c1cc(C#N)cc(C(=O)O)n1**

{"ion_formed": "CS(=O)(=O)c1cc(C#N)cc(C(=O)O)[nH+]1", "atom": "N", "proton_affinity_kj_per_mol": 853}
{"ion_formed": "CS(=O)(=[OH+])c1cc(C#N)cc(C(=O)O)n1", "atom": "O", "proton_affinity_kj_per_mol": 795}
{"ion_formed": "CS(=O)(=O)c1cc(C#N)cc(C(O)=[OH+])n1", "atom": "O", "proton_affinity_kj_per_mol": 790}
{"ion_formed": "CS(=O)(=O)c1cc(C#[NH+])cc(C(=O)O)n1", "atom": "N", "proton_affinity_kj_per_mol": 751}

**O=C(CC(O)CO)C[N+](=O)[O-]**

{"ion_formed": "O=C(CC(O)C[OH2+])C[N+](=O)[O-]", "atom": "O", "proton_affinity_kj_per_mol": 843}
{"ion_formed": "O=C(CC([OH2+])CO)C[N+](=O)[O-]", "atom": "O", "proton_affinity_kj_per_mol": 839}
{"ion_formed": "O=[N+]([O-])CC(=[OH+])CC(O)CO", "atom": "O", "proton_affinity_kj_per_mol": 836}